**Computed reaction thermochemistry (isolated molecules, 298.15 K, machine-learned potential, ±0.6 kcal/mol)**

reaction: type, reaction enthalpy (kcal/mol)
CN(CCO)N=O -> CN(CC=O)N=O + [H][H]: loss of hydrogen from the alcohol, 19.6
CN(CN)N=O + ClCl -> NCN(CCl)N=O + Cl: chlorination of a saturated carbon, -27.4
CN(CP(C)C)N=O + ClCl -> CP(C)CN(CCl)N=O + Cl: chlorination of a saturated carbon, -28.6
CN(CS(C)(=O)=O)N=O + ClCl -> CS(=O)(=O)CN(CCl)N=O + Cl: chlorination of a saturated carbon, -26.3
CN(CS(C)=O)N=O + ClCl -> CN(N=O)C(Cl)S(C)=O + Cl: chlorination of a saturated carbon, -25.6
CN(C[N+](=O)[O-])N=O + ClCl -> CN(N=O)C(Cl)[N+](=O)[O-] + Cl: chlorination of a saturated carbon, -22.8